Pair of linked rings of single atoms of S, S24, computed

Start (Å):
S 3.54 -0.04 -0.08
S 3.00 1.76 0.03
S 1.63 2.99 -0.01
S 0.02 3.25 0.03
S -1.85 3.07 -0.00
S -3.06 1.74 0.13
S -3.44 0.07 -0.06
S -2.99 -1.76 -0.07
S -1.85 -3.19 -0.04
S 0.03 -3.52 -0.06
S 1.64 -2.92 -0.03
S 2.92 -1.73 0.01
S 7.19 -0.05 -0.02
S 6.59 -0.06 1.74
S 5.30 -0.02 3.01
S 3.58 -0.02 3.43
S 1.79 0.09 3.05
S 0.48 0.05 1.69
S 0.24 -0.04 -0.04
S 0.62 0.08 -1.74
S 1.80 0.01 -3.03
S 3.57 -0.15 -3.38
S 5.23 -0.08 -2.93
S 6.63 0.08 -1.81

Relaxed: S10, S5 and 3 S3
Energy released: 4022 kJ/mol, ±2%

Relaxed positions (Å):
S 4.28 0.26 1.00
S 3.72 1.83 -0.21
S 2.86 2.81 1.39
S 1.40 1.48 1.83
S 0.98 2.81 -2.09
S -0.46 2.62 -0.84
S -1.75 1.26 -1.23
S -2.23 -2.32 -0.94
S -1.68 -3.64 -2.19
S 0.54 -3.86 -1.91
S 0.90 -2.62 -0.45
S 2.44 -0.39 1.60
S 5.91 0.82 -2.68
S 6.51 2.15 3.30
S 4.90 2.06 4.34
S 4.14 0.32 4.62
S 0.44 -0.55 4.80
S -1.21 -0.60 3.83
S -1.10 -0.69 1.92
S 1.27 -0.67 -1.39
S 0.55 -0.87 -3.24
S 2.10 -1.72 -4.33
S 3.47 -0.24 -4.52
S 4.65 -0.63 -2.79

Heated to 2200 K, 1.5 ps at each temperature: S5, S4, 3 S3 and 3 S2